## Molecules in contact (calculated, gas phase, best geometry found, against the relaxed molecules far apart, from a machine-learned potential, ±0.004 eV)

pair                                                     binding energy (eV)
CO[SiH2]CN with benzene (c1ccccc1)                       0.159
hydroxylamine (NO) with cyclopentadiene (C1=CCC=C1)      0.173
hydrogen bromide (Br) with nitromethane (C[N+](=O)[O-])  0.183
C=CCCCF with acetonitrile (CC#N)                         0.187
O=CCBr with hydrogen chloride (Cl)                       0.236
O[C@@H](F)CCF with aniline (Nc1ccccc1)                   0.240
NC[C@@H](Cl)C=O with tetrahydrofuran (C1CCOC1)           0.272
NCCC(=O)F with pyrrole (c1cc[nH]c1)                      0.303
chloride ([Cl-]) with ethylene oxide (C1CO1)             0.365
CC(C)=NO with ethylene oxide (C1CO1)                     0.373
CCCB(O)O with ammonia (N)                                0.378
OCN=C=S with acetic acid (CC(=O)O)                       0.523